Geometry, computed (gas phase, Å, at the energy minimum)

CC(C)C[C@@](N)(O)CN, C6H16N2O

25
CC(C)C[C@@](N)(O)CN
C 0.650 0.575 0.376
H 2.414 0.983 -0.516
C -1.820 -2.249 -0.702
C 1.192 0.789 1.790
C -1.554 -0.034 -1.824
H -1.906 -0.488 -2.752
N 1.763 0.207 -0.478
N 2.089 1.949 1.795
H -0.895 0.795 -2.066
C -0.398 -0.530 0.395
H 0.019 -1.359 0.971
H -1.345 -3.030 -0.108
H 1.674 -0.127 2.134
H -0.001 -1.475 -1.484
H 1.431 0.080 -1.426
H -1.261 -0.149 0.946
O 0.020 1.787 -0.031
H 0.615 2.484 0.274
C -0.871 -1.081 -0.951
H 0.345 1.005 2.440
H 3.045 1.663 1.639
H -2.417 0.384 -1.303
H -2.150 -2.690 -1.642
H -2.707 -1.908 -0.164
H 2.069 2.419 2.687

Rotational constants (GHz): 3.176, 0.876, 0.821

CC(C)C[C@@](N)(O)P(C)C, C7H18NOP

28
CC(C)C[C@@](N)(O)P(C)C
C -0.422 -2.270 0.901
H -1.513 1.397 -1.488
C -1.723 -0.566 2.701
C 1.345 -0.007 -2.816
H -1.121 -3.052 1.194
C -0.603 1.378 -2.090
N 1.044 0.319 2.010
C 1.007 0.337 -0.384
H 1.879 0.880 1.883
H 1.986 -0.860 -2.592
H -0.979 1.986 0.259
C 0.293 0.196 -1.731
H -0.067 -2.498 -0.103
H -0.922 1.307 -3.130
H -0.905 -0.906 3.336
H 1.629 -0.548 -0.234
P -1.300 -0.658 0.918
H -0.072 2.324 -1.966
O -0.360 1.851 0.981
H 0.592 0.661 2.849
H 1.682 1.200 -0.431
H -2.593 -1.195 2.885
H -0.336 -0.699 -1.698
H 0.422 -2.255 1.591
H -1.989 0.459 2.956
H 1.981 0.877 -2.901
C 0.170 0.516 0.885
H 0.878 -0.178 -3.786

Rotational constants (GHz): 1.625, 0.755, 0.694

CC(C)C[C@@](N)(O)c1ccc(C#N)cc1, C12H16N2O

31
CC(C)C[C@@](N)(O)c1ccc(C#N)cc1
H 0.950 -2.804 1.809
H 1.408 -2.240 -0.641
C 0.635 -1.770 1.974
C -2.275 1.843 0.529
H 0.898 -1.507 2.998
H 3.053 -0.568 2.297
H -3.041 1.999 1.275
O -1.223 -1.949 -0.451
C -1.833 0.561 0.233
H 0.974 0.178 1.156
N -2.543 5.337 0.416
C -0.746 2.744 -1.111
N -0.217 -1.177 -2.478
C -0.852 0.359 -0.735
H -0.330 3.596 -1.629
H 3.370 -0.151 0.612
H -1.146 -1.191 -2.879
C -2.181 4.265 0.168
C -1.730 2.938 -0.139
C 2.843 -0.847 1.265
C -0.316 1.460 -1.405
C -0.310 -1.025 -1.041
C 1.342 -0.839 0.994
H -0.446 -1.728 1.873
C 1.106 -1.197 -0.473
H 3.257 -1.844 1.099
H 1.763 -0.583 -1.092
H 0.432 1.300 -2.168
H -0.823 -2.821 -0.492
H -2.255 -0.289 0.746
H 0.237 -2.051 -2.711

Rotational constants (GHz): 0.996, 0.345, 0.315

CC(C)C[C@@](N)(O)c1ccc(C(F)(F)F)cc1, C12H16F3NO

33
CC(C)C[C@@](N)(O)c1ccc(C(F)(F)F)cc1
F 2.951 0.955 4.136
C -1.397 -0.292 -1.554
H 0.599 0.243 -2.105
H 0.786 -1.441 -0.229
C -0.506 0.703 0.596
H 1.099 1.871 -0.210
H -1.734 2.256 -2.047
C 1.212 0.212 2.736
C 2.162 -0.090 3.856
C -0.915 -0.098 1.663
H -1.069 2.900 -0.695
H -1.905 -0.529 1.650
C 1.630 1.016 1.683
H -1.845 -1.149 -1.046
F 2.973 -1.114 3.553
H 0.096 -2.660 -1.300
N -1.066 2.092 -1.306
H -0.798 -2.010 -3.608
C -1.438 0.896 -0.589
C 0.675 -1.734 -1.271
H 1.667 -1.949 -1.667
F 1.524 -0.421 4.983
C -0.061 -0.346 2.729
H 0.828 -1.424 -3.955
O -2.798 0.919 -0.138
H -2.072 -0.029 -2.373
C 0.772 1.260 0.617
C -0.143 -1.138 -3.551
H -0.383 -0.968 3.551
H 2.619 1.451 1.695
H -2.887 1.637 0.494
H -0.562 -0.360 -4.189
C -0.016 -0.660 -2.108

Rotational constants (GHz): 0.872, 0.237, 0.216

CC(N)(N)O, C2H8N2O

13
CC(N)(N)O
H 0.105 -0.687 -1.924
N -0.076 1.373 0.516
H -2.071 0.391 -0.124
H -0.243 1.325 1.512
H 0.501 -1.987 0.123
C -0.180 0.047 -0.063
H -0.322 0.893 -1.890
H 0.354 -1.122 1.653
H 1.708 -0.764 0.556
O -1.527 -0.370 0.098
N 0.241 0.186 -1.435
H 0.854 1.739 0.365
C 0.655 -1.026 0.612

Rotational constants (GHz): 5.165, 4.975, 4.777

C[C@@](N)(O)C#N, C3H6N2O

12
C[C@@](N)(O)C#N
N 1.617 1.050 1.915
N -0.715 1.110 -0.513
H -1.410 0.747 -1.151
H -1.357 -0.372 1.578
H 1.163 -1.669 -0.337
H 1.385 -0.257 -1.397
H -0.072 -1.263 -1.537
O -0.938 -0.858 0.862
C 0.896 0.606 1.129
H -1.166 1.740 0.137
C 0.662 -0.851 -0.847
C -0.066 0.017 0.160

Rotational constants (GHz): 5.018, 2.876, 2.835